**Computed reaction energies (gas phase, 298.15 K, machine-learned potential, ±3 kJ/mol)**

reaction                                                                                     ΔH (kJ/mol)  ΔG (kJ/mol)
COC(C)Cc1ccccc1 + chlorine (ClCl) = COC(C)Cc1ccc(Cl)cc1 + hydrogen chloride (Cl)             -124.3       -121.4
COC(C)Cc1ccccc1 + nitric acid (O[N+](=O)[O-]) = COC(C)Cc1ccccc1[N+](=O)[O-] + water (O)      -121.5       -109.6
COCC(C)Cc1ccccc1 + chlorine (ClCl) = COC(Cl)C(C)Cc1ccccc1 + hydrogen chloride (Cl)           -146.7       -143.2
COCC(C)Cc1ccccc1 + nitric acid (O[N+](=O)[O-]) = COCC(C)Cc1cccc([N+](=O)[O-])c1 + water (O)  -132.0       -123.8
COCC(C)N(C)C + chlorine (ClCl) = COCC(C)N(C)CCl + hydrogen chloride (Cl)                     -146.4       -142.5
COCC(C)N(C)C + methane (C) = ethane (CC) + COCCN(C)C                                         15.3         11.6
COCC(C)NC(C)=O + methane (C) = ethane (CC) + COCC(C)NC=O                                     36.6         35.9
COCC(C)NC(C)=O + methane (C) = ethane (CC) + COCCNC(C)=O                                     23.1         18.6
COCC(C)OC + methane (C) = 2 CCOC                                                             18.1         10.8
COCC(C)OC + chlorine (ClCl) = COCC(CCl)OC + hydrogen chloride (Cl)                           -116.8       -112.8
COCC(C)S + chlorine (ClCl) = COCC(C)(S)Cl + hydrogen chloride (Cl)                           -121.3       -118.1
COCC(C)S + methane (C) = CC(C)S + dimethyl ether (COC)                                       25.7         19.2